## Geometry and vibrations, computed (gas phase, Å, at the energy minimum)

### Cc1nc(NC(=O)c2c(CN)cnnc2C#N)cc2ncsc12, C14H11N7OS

34
Cc1nc(NC(=O)c2c(CN)cnnc2C#N)cc2ncsc12 C14H11N7OS
C -0.431 -0.250 -4.292
C 0.471 -0.058 -3.114
N -0.040 -0.202 -1.899
C 0.757 -0.055 -0.820
N 0.046 -0.255 0.371
C 0.500 -0.073 1.635
O 1.626 0.262 1.951
C -0.521 -0.316 2.718
C -1.795 0.233 2.745
C -2.409 1.003 1.607
N -2.818 0.055 0.565
C -2.539 0.013 3.905
N -2.128 -0.696 4.951
N -0.929 -1.259 4.914
C -0.150 -1.064 3.846
C 1.120 -1.744 3.916
N 2.108 -2.343 3.980
C 2.107 0.254 -0.869
C 2.646 0.417 -2.145
N 3.964 0.734 -2.423
C 4.130 0.806 -3.703
S 2.744 0.507 -4.708
C 1.825 0.257 -3.268
H -1.453 -0.388 -3.953
H -0.384 0.611 -4.960
H -0.127 -1.127 -4.865
H -0.944 -0.473 0.240
H -1.674 1.681 1.175
H -3.231 1.609 1.997
H -3.574 -0.531 0.894
H -3.145 0.545 -0.258
H -3.529 0.440 4.007
H 2.700 0.363 0.022
H 5.079 1.041 -4.161

Vibrational wavenumbers, cm⁻¹: 21, 26, 49, 66, 73, 74, 123, 129, 138, 156, 165, 180, 208, 227, 239, 252, 290, 308, 315, 341, 352, 404, 425, 464, 491, 505, 511, 548, 563, 576, 583, 588, 638, 658, 681, 697, 716, 738, 765, 787, 829, 840, 859, 860, 882, 908, 921, 943, 950, 975, 1016, 1025, 1058, 1068, 1077, 1091, 1105, 1154, 1172, 1179, 1202, 1279, 1288, 1293, 1311, 1327, 1357, 1374, 1411, 1416, 1425, 1455, 1467, 1491, 1491, 1504, 1522, 1581, 1592, 1601, 1618, 1640, 1659, 1740, 2294, 3028, 3039, 3096, 3102, 3156, 3177, 3220, 3261, 3358, 3503, 3593
Zero-point energy: 6.686 eV
Entropy at 298.15 K (vibrations below 60 cm^-1 counted as 60): 612.2 J/(mol K)
Rotational constants (GHz): 0.544, 0.122, 0.105

### Cc1nc(N[C@@H](C)c2cccc3cccc(CCO)c23)no1, C17H19N3O2

41
Cc1nc(N[C@@H](C)c2cccc3cccc(CCO)c23)no1 C17H19N3O2
C -1.342 -2.111 -4.712
C -0.975 -2.532 -3.341
N -0.689 -1.773 -2.327
C -0.413 -2.696 -1.339
N 0.014 -2.336 -0.095
C -0.379 -1.036 0.440
C -1.611 -1.172 1.335
C 0.742 -0.353 1.208
C 1.735 -1.149 1.730
C 2.710 -0.659 2.618
C 2.656 0.647 3.009
C 1.673 1.519 2.480
C 1.674 2.866 2.918
C 0.774 3.760 2.416
C -0.120 3.338 1.417
C -0.167 2.041 0.947
C -1.055 1.817 -0.254
C -0.226 1.637 -1.534
O -1.004 1.152 -2.610
C 0.717 1.055 1.522
N -0.538 -3.946 -1.712
O -0.907 -3.828 -3.074
H -0.581 -2.441 -5.415
H -2.290 -2.559 -5.001
H -1.420 -1.029 -4.747
H -0.005 -3.107 0.554
H -0.632 -0.456 -0.432
H -1.391 -1.850 2.161
H -2.455 -1.569 0.769
H -1.891 -0.211 1.762
H 1.771 -2.192 1.452
H 3.473 -1.322 3.000
H 3.368 1.046 3.719
H 2.406 3.165 3.656
H 0.765 4.788 2.750
H -0.789 4.064 0.975
H -1.732 0.975 -0.139
H -1.692 2.691 -0.381
H 0.182 2.603 -1.829
H 0.624 0.976 -1.344
H -0.978 0.186 -2.553

Vibrational wavenumbers, cm⁻¹: 18, 35, 59, 60, 67, 105, 115, 132, 153, 172, 176, 198, 216, 233, 271, 289, 320, 332, 351, 362, 386, 424, 477, 481, 492, 516, 525, 550, 583, 597, 628, 629, 651, 665, 669, 702, 763, 768, 787, 795, 809, 824, 837, 845, 910, 912, 926, 933, 974, 985, 992, 1014, 1026, 1035, 1042, 1057, 1069, 1075, 1081, 1088, 1102, 1123, 1140, 1164, 1183, 1187, 1203, 1235, 1253, 1278, 1301, 1320, 1325, 1334, 1359, 1378, 1387, 1402, 1411, 1412, 1420, 1459, 1466, 1475, 1478, 1487, 1491, 1496, 1496, 1507, 1521, 1539, 1550, 1616, 1629, 1644, 1660, 1663, 3018, 3030, 3065, 3070, 3084, 3107, 3122, 3126, 3140, 3170, 3173, 3177, 3180, 3196, 3203, 3210, 3231, 3589, 3670
Zero-point energy: 9.227 eV
Entropy at 298.15 K (vibrations below 60 cm^-1 counted as 60): 598.5 J/(mol K)
Rotational constants (GHz): 0.535, 0.183, 0.149

### Cc1nc(NN)c(P(C)C)n1C#N, C7H12N5P

25
Cc1nc(NN)c(P(C)C)n1C#N C7H12N5P
C 0.771 -1.896 -2.616
C 0.229 -1.389 -1.332
N -0.593 -2.006 -0.530
C -0.813 -1.148 0.529
N -1.585 -1.561 1.597
N -2.684 -2.415 1.329
C -0.136 0.040 0.389
P -0.157 1.453 1.492
C 1.630 1.721 1.825
C -0.487 2.848 0.344
N 0.562 -0.145 -0.836
C 1.398 0.714 -1.431
N 2.124 1.447 -1.962
H 0.362 -2.885 -2.796
H 1.858 -1.959 -2.581
H 0.501 -1.238 -3.441
H -1.856 -0.803 2.203
H -2.320 -3.357 1.274
H -3.062 -2.203 0.411
H 1.732 2.620 2.433
H 2.017 0.880 2.397
H 2.219 1.846 0.917
H -1.490 2.743 -0.067
H 0.234 2.920 -0.470
H -0.454 3.773 0.920

Vibrational wavenumbers, cm⁻¹: 55, 60, 80, 86, 112, 120, 147, 178, 190, 198, 206, 220, 232, 283, 295, 340, 395, 418, 460, 491, 577, 636, 642, 653, 692, 725, 739, 766, 835, 885, 893, 930, 970, 975, 1021, 1066, 1070, 1180, 1216, 1314, 1322, 1336, 1343, 1386, 1398, 1424, 1465, 1469, 1476, 1480, 1485, 1489, 1490, 1588, 1630, 1701, 2297, 3036, 3038, 3052, 3117, 3123, 3124, 3134, 3135, 3170, 3466, 3566, 3585
Zero-point energy: 5.373 eV
Entropy at 298.15 K (vibrations below 60 cm^-1 counted as 60): 515.5 J/(mol K)
Rotational constants (GHz): 0.823, 0.668, 0.412

### Cc1nc(NO)n(C#CP(C)C)n1, C7H11N4OP

24
Cc1nc(NO)n(C#CP(C)C)n1 C7H11N4OP
C -1.246 -0.445 -4.379
C -0.689 0.117 -3.124
N -0.078 1.349 -3.076
C 0.253 1.461 -1.818
N 1.000 2.482 -1.251
O 0.340 3.020 -0.108
N -0.131 0.362 -1.116
C 0.102 0.079 0.178
C 0.352 -0.129 1.346
P 0.727 -0.254 3.063
C -0.916 -0.765 3.702
C 1.598 -1.869 3.091
N -0.763 -0.515 -1.975
H -0.458 -0.549 -5.123
H -2.002 0.224 -4.787
H -1.690 -1.416 -4.185
H 1.075 3.238 -1.919
H 0.904 2.742 0.620
H -1.619 0.056 3.582
H -0.819 -0.981 4.766
H -1.297 -1.645 3.186
H 2.562 -1.768 2.596
H 1.774 -2.143 4.131
H 1.020 -2.651 2.602

Vibrational wavenumbers, cm⁻¹: 26, 40, 48, 97, 109, 126, 132, 177, 194, 202, 246, 254, 276, 308, 325, 366, 384, 414, 454, 473, 571, 634, 682, 688, 728, 730, 780, 835, 864, 880, 897, 928, 975, 998, 1049, 1056, 1072, 1148, 1318, 1324, 1332, 1373, 1376, 1424, 1450, 1464, 1469, 1475, 1481, 1488, 1490, 1516, 1585, 1611, 2253, 3037, 3039, 3058, 3128, 3128, 3128, 3140, 3140, 3162, 3550, 3805
Zero-point energy: 5.016 eV
Entropy at 298.15 K (vibrations below 60 cm^-1 counted as 60): 513.8 J/(mol K)
Rotational constants (GHz): 1.282, 0.332, 0.286

### Cc1nc(O)c(F)cc1N(C)C, C8H11FN2O

23
Cc1nc(O)c(F)cc1N(C)C C8H11FN2O
C -1.038 2.061 0.452
C -0.334 1.091 -0.446
N 0.012 1.551 -1.658
C 0.598 0.757 -2.529
O 0.921 1.242 -3.744
C 0.873 -0.573 -2.231
F 1.450 -1.358 -3.148
C 0.545 -1.070 -0.993
C -0.070 -0.228 -0.059
N -0.446 -0.675 1.234
C 0.411 -0.157 2.293
C -0.605 -2.111 1.365
H -0.325 2.665 1.016
H -1.635 2.739 -0.153
H -1.674 1.534 1.160
H 0.634 2.162 -3.743
H 0.771 -2.102 -0.772
H -0.029 -0.401 3.259
H 1.419 -0.590 2.248
H 0.497 0.923 2.218
H -1.250 -2.486 0.574
H -1.075 -2.320 2.324
H 0.349 -2.656 1.333

Vibrational wavenumbers, cm⁻¹: 74, 92, 155, 179, 190, 234, 252, 291, 302, 307, 316, 366, 410, 432, 473, 494, 508, 527, 616, 680, 699, 740, 757, 850, 906, 964, 1024, 1060, 1076, 1121, 1125, 1176, 1186, 1195, 1250, 1258, 1313, 1335, 1390, 1409, 1445, 1459, 1479, 1489, 1494, 1500, 1504, 1511, 1527, 1533, 1653, 1664, 2958, 2969, 3040, 3083, 3087, 3112, 3133, 3148, 3150, 3219, 3794
Zero-point energy: 5.064 eV
Entropy at 298.15 K (vibrations below 60 cm^-1 counted as 60): 436.4 J/(mol K)
Rotational constants (GHz): 1.545, 0.692, 0.508

### Cc1nc(O)ccc1CCO, C8H11NO2

22
Cc1nc(O)ccc1CCO C8H11NO2
C 1.825 0.930 0.885
C 0.369 0.566 0.808
N -0.470 1.379 1.475
C -1.762 1.109 1.463
O -2.577 1.945 2.141
C -2.327 0.022 0.799
C -1.459 -0.807 0.117
C -0.084 -0.553 0.105
C 0.839 -1.444 -0.681
C 0.809 -1.117 -2.172
O 1.208 0.214 -2.444
H 2.266 1.021 -0.106
H 2.386 0.166 1.425
H 1.927 1.872 1.415
H -2.004 2.617 2.528
H -3.391 -0.147 0.833
H -1.845 -1.670 -0.411
H 0.540 -2.487 -0.553
H 1.863 -1.354 -0.321
H -0.193 -1.307 -2.570
H 1.509 -1.754 -2.708
H 0.570 0.800 -2.028

Vibrational wavenumbers, cm⁻¹: 66, 74, 128, 141, 189, 226, 301, 321, 343, 369, 440, 460, 491, 512, 545, 582, 641, 735, 747, 773, 841, 876, 946, 974, 984, 1024, 1048, 1065, 1091, 1131, 1182, 1203, 1211, 1232, 1284, 1318, 1355, 1367, 1390, 1410, 1422, 1469, 1486, 1495, 1503, 1514, 1520, 1645, 1652, 3010, 3043, 3045, 3104, 3111, 3115, 3157, 3171, 3224, 3790, 3816
Zero-point energy: 4.979 eV
Entropy at 298.15 K (vibrations below 60 cm^-1 counted as 60): 422.3 J/(mol K)
Rotational constants (GHz): 2.052, 0.735, 0.628